**Heats of reaction (calculated, isolated molecules, 298.15 K, ±3 kJ/mol)**

reaction	type	ΔH (kJ/mol)	ΔG (kJ/mol)
FC(F)(F)Oc1cccc(-c2ccccc2)c1 + O[N+](=O)[O-] ⇌ O=[N+]([O-])c1ccc(OC(F)(F)F)cc1-c1ccccc1 + O	nitration of the aromatic ring with nitric acid	-102.3	-96.0
FC(F)(F)Oc1cccc(-c2ccccc2)c1 + ClCl ⇌ FC(F)(F)Oc1ccc(Cl)c(-c2ccccc2)c1 + Cl	chlorination of the aromatic ring	-112.1	-109.8
FC(F)(F)Oc1cccc(-c2ccccc2)c1 + ClCl ⇌ FC(F)(F)Oc1cccc(-c2ccccc2Cl)c1 + Cl	chlorination of the aromatic ring	-113.0	-109.7
FC(F)(F)Oc1cccc(-c2ccccc2)c1 + O[N+](=O)[O-] ⇌ O=[N+]([O-])c1cc(OC(F)(F)F)cc(-c2ccccc2)c1 + O	nitration of the aromatic ring with nitric acid	-118.9	-112.5
CCNC(=O)OCc1ccccc1 + ClCl ⇌ O=C(NCCCl)OCc1ccccc1 + Cl	chlorination of a saturated carbon	-121.2	-116.4
CCNC(=O)OCc1ccccc1 + O[N+](=O)[O-] ⇌ CCNC(=O)OCc1cccc([N+](=O)[O-])c1 + O	nitration of the aromatic ring with nitric acid	-126.5	-120.6
CCNC(=O)OCc1ccccc1 + C ⇌ CC + CNC(=O)OCc1ccccc1	exchange of groups with methane	20.3	13.4
CCNC(=O)OCc1ccccc1 + ClCl ⇌ CCNC(=O)OCc1ccccc1Cl + Cl	chlorination of the aromatic ring	-123.0	-119.9
CCNC(=O)OCc1ccccc1 + ClCl ⇌ CCNC(=O)OCc1cccc(Cl)c1 + Cl	chlorination of the aromatic ring	-123.5	-120.4
CCNC(=O)OCc1ccccc1 + ClCl ⇌ CC(Cl)NC(=O)OCc1ccccc1 + Cl	chlorination of a saturated carbon	-130.3	-124.9
CCNC(=O)OCc1ccccc1 + O[N+](=O)[O-] ⇌ CCNC(=O)OCc1ccc([N+](=O)[O-])cc1 + O	nitration of the aromatic ring with nitric acid	-127.9	-121.6
CCNC(=O)OCc1ccccc1 + O ⇌ CCNC(=O)O + OCc1ccccc1	hydrolysis of the C(=O)-O bond	16.0	6.0
CCc1cscc1OC + O[N+](=O)[O-] ⇌ CCc1c(OC)csc1[N+](=O)[O-] + O	nitration of the aromatic ring with nitric acid	-112.8	-106.4
CCc1cscc1OC + ClCl ⇌ CCc1c(OC)csc1Cl + Cl	chlorination of the aromatic ring	-110.7	-109.2
CCc1cscc1OC + ClCl ⇌ CCc1cscc1OCCl + Cl	chlorination of a saturated carbon	-125.9	-123.1
CCc1cscc1OC + O[N+](=O)[O-] ⇌ CCc1csc([N+](=O)[O-])c1OC + O	nitration of the aromatic ring with nitric acid	-93.9	-89.5
CCc1cscc1OC + ClCl ⇌ COc1cscc1C(C)Cl + Cl	chlorination of a saturated carbon	-125.7	-122.2
CCc1cscc1OC + ClCl ⇌ CCc1csc(Cl)c1OC + Cl	chlorination of the aromatic ring	-93.3	-94.1
CCc1cscc1OC + C ⇌ CC + COc1cscc1C	exchange of groups with methane	10.3	6.2